## Reaction enthalpies from bond strengths, calculated (isolated molecules, 298.15 K, bond dissociation enthalpies in kcal/mol, ±0.6 kcal/mol)

CP(C)c1ccnc(CN)n1 + OO → NCO + CP(C)c1ccnc(O)n1; broken C-C in CP(C)c1ccnc(CN)n1 94.1, O-O in OO 50.1; formed C-O in NCO 92.4, C-O in CP(C)c1ccnc(O)n1 117.4; ΔH 144.2 - 209.8 = -65.6 kcal/mol